Computed molecules in contact (isolated molecules, best geometry found, against the relaxed molecules far apart, ±0.4 kJ/mol):

pair,interaction energy (kJ/mol)
C=O (formaldehyde) with CCCC (butane),-7.2
S/C=C/CCl with C#N (hydrogen cyanide),-13.4
c1cnc[nH]1 with CP (methylphosphine),-18.1
Cl (hydrogen chloride) with CC#N (acetonitrile),-24.0
C#CCC(=N)O with COC=O (methyl formate),-34.2
CS(=O)(=O)O with F (hydrogen fluoride),-47.0

18
C=O and CCCC, interaction energy -7.2 kJ/mol
C 1.4835 2.7043 -0.2308
O 0.9163 2.1551 -1.1409
H 2.5207 3.0584 -0.3267
H 0.9904 2.8731 0.7384
C 0.0302 -2.0524 -1.3212
C -0.7533 -0.9786 -0.5817
C -0.0964 -0.5738 0.7295
C -0.8718 0.5168 1.4535
H 0.1330 -2.9516 -0.7123
H 1.0326 -1.6992 -1.5645
H -0.4579 -2.3346 -2.2531
H -1.7676 -1.3329 -0.3794
H -0.8499 -0.0926 -1.2126
H 0.0000 -1.4510 1.3747
H 0.9202 -0.2307 0.5220
H -0.9895 1.3901 0.8111
H -1.8696 0.1703 1.7239
H -0.3710 0.8294 2.3701

13
S/C=C/CCl and C#N, interaction energy -13.4 kJ/mol
S -0.1298 -0.8783 2.3783
C -0.1997 -0.9851 0.6256
C -0.7839 -0.0462 -0.1195
C -0.7664 -0.0890 -1.6031
Cl -2.4355 -0.1455 -2.2627
H 0.5821 -1.9908 2.5714
H 0.2839 -1.8402 0.1737
H -1.2723 0.8049 0.3407
H -0.2489 -0.9688 -1.9736
H -0.3088 0.8051 -2.0182
C 1.7626 1.7670 0.6561
N 1.8803 2.3786 -0.3151
H 1.6364 1.1883 1.5463

16
c1cnc[nH]1 and CP, interaction energy -18.1 kJ/mol
C 0.9369 -0.3815 -2.0330
C 0.6828 -0.1007 -3.3468
N -0.6540 0.1675 -3.5334
C -1.1929 0.0476 -2.3424
N -0.2761 -0.2839 -1.3982
H 1.8387 -0.6358 -1.5080
H 1.3797 -0.0770 -4.1655
H -2.2338 0.1884 -2.1089
H -0.4452 -0.4171 -0.4121
C 0.4567 0.7769 3.0904
P -0.5505 -0.4807 2.1975
H 0.1596 1.7668 2.7506
H 0.3474 0.7203 4.1692
H 1.5033 0.6350 2.8284
H -0.1795 -1.6223 2.9360
H -1.7730 -0.3037 2.8763